## Tautomeric equilibria, calculated (gas phase, 298.15 K, from a machine-learned potential, ±0.4 kcal/mol)

tautomer A: tautomer B; ΔH (A to B) (kcal/mol); ΔG (A to B) (kcal/mol)
CC(=O)CC(C)N(C)C: C=C(O)CC(C)N(C)C; 8.2; 9.5
CC(=O)CC(C)N(C)C: CC(O)=CC(C)N(C)C; 4.9; 6.1
CC(=O)CC(C)[N+](=O)[O-]: CC(O)=CC(C)[N+](=O)[O-]; 7.8; 8.8
CC(=O)CC(C)[N+](=O)[O-]: CC(=O)CC(C)=[N+]([O-])O; 11.6; 11.1
CC(=O)CC(C)[N+](=O)[O-]: C=C(O)CC(C)[N+](=O)[O-]; 11.6; 11.9
CC(=O)CC(C)[N+](=O)[O-]: CC(=O)C=C(C)[NH+]([O-])O; 30.7; 30.4
CC(=O)NC(C)C: C=C(O)NC(C)C; 24.8; 25.8
CC(=O)NC(C)C: CC(O)=NC(C)C; 12.9; 13.3
CC(=O)NC(C)CCO: CC(O)=NC(C)CCO; 14.5; 15.2
CC(=O)NC(C)CCO: C=C(O)NC(C)CCO; 28.1; 29.5
CC(=O)NC(C)CF: CC(O)=NC(C)CF; 12.5; 13.0
CC(=O)NC(C)CF: C=C(O)NC(C)CF; 25.8; 26.8
CC(=O)NCC(C)C#N: CC(O)=NCC(C)C#N; 13.6; 13.8
CC(=O)NCC(C)C#N: C=C(O)NCC(C)C#N; 25.5; 26.4